Conformers (calculated, isolated molecules, atoms numbered as in the SMILES, hydrogens last, from a machine-learned potential, ±0.4 kJ/mol)

Nc1cncnc1[C@@H](O)[C@@H]1SCC[C@@H]2Cc3ccccc3C[C@H]21:

conformer: shape | ΔE (kJ/mol)
1: H24-N1-C2-C3 -153°; N6-C7-C8-O9 -9°; C7-C8-O9-H29 5°; C7-C8-C10-S11 103°; C8 on C10 equatorial; C15 on C14 equatorial; C22 on C23 equatorial; hydrogen bond O9-H···N6 1.91 Å | 0.0
2: H24-N1-C2-C3 -154°; N6-C7-C8-O9 -9°; C7-C8-O9-H29 4°; C7-C8-C10-S11 104°; C8 on C10 equatorial; C15 on C14 equatorial; C22 on C23 equatorial; hydrogen bond O9-H···N6 1.91 Å | 0.1
3: H24-N1-C2-C3 -4°; N6-C7-C8-O9 2°; C7-C8-O9-H29 -1°; C7-C8-C10-S11 -37°; C8 on C10 equatorial; C15 on C14 equatorial; C22 on C23 equatorial; hydrogen bond O9-H···N6 1.88 Å | 3.8
4: H24-N1-C2-C3 28°; N6-C7-C8-O9 157°; C7-C8-O9-H29 -60°; C7-C8-C10-S11 -59°; C8 on C10 equatorial; C15 on C14 equatorial; C22 on C23 equatorial; hydrogen bond N1-H···O9 2.16 Å | 5.0

Nc1cncnc1[C@@H](O)[C@@H]1SCC[C@H]2Cc3ccccc3C[C@H]21:

1: H24-N1-C2-C3 -21°; N6-C7-C8-O9 -20°; C7-C8-O9-H29 20°; C7-C8-C10-S11 -63°; C8 on C10 equatorial; C15 on C14 axial; C22 on C23 equatorial; hydrogen bond O9-H···N6 2.04 Å | 0.0
2: H24-N1-C2-C3 -152°; N6-C7-C8-O9 136°; C7-C8-O9-H29 176°; C7-C8-C10-S11 -176°; hydrogen bond N1-H···O9 2.05 Å | 9.4
3: H24-N1-C2-C3 -18°; N6-C7-C8-O9 -17°; C7-C8-O9-H29 23°; C7-C8-C10-S11 -66°; hydrogen bond O9-H···N6 2.03 Å | 9.8
4: H24-N1-C2-C3 -150°; N6-C7-C8-O9 137°; C7-C8-O9-H29 166°; C7-C8-C10-S11 -172°; hydrogen bond N1-H···O9 2.05 Å | 14.8
5: H24-N1-C2-C3 -12°; N6-C7-C8-O9 -36°; C7-C8-O9-H29 27°; C7-C8-C10-S11 70°; hydrogen bond O9-H···N6 2.05 Å | 16.4

Nc1cncnc1OC(=O)c1ncc2nnncc2n1:

1: H21-N1-C2-C3 -160°; N6-C7-O8-C9 -29°; C7-O8-C9-O10 151°; O8-C9-C11-N12 -35° | 0.0
2: H21-N1-C2-C3 -28°; N6-C7-O8-C9 -30°; C7-O8-C9-O10 151°; O8-C9-C11-N12 147° | 0.1
3: H21-N1-C2-C3 -161°; N6-C7-O8-C9 30°; C7-O8-C9-O10 -151°; O8-C9-C11-N12 35° | 0.3
4: H21-N1-C2-C3 6°; N6-C7-O8-C9 -124°; C7-O8-C9-O10 -2°; O8-C9-C11-N12 175°; hydrogen bond N1-H···O10 2.10 Å | 3.8

Nc1cncnc1S(N)(=O)=O:

1: H12-N1-C2-C3 160°; N6-C7-S8-N9 -34°; C7-S8-N9-H16 61°; hydrogen bond N1-H···O11 2.06 Å | 0.0
2: H12-N1-C2-C3 20°; N6-C7-S8-N9 41°; C7-S8-N9-H16 68°; hydrogen bond N1-H···O10 2.05 Å | 2.2
3: H12-N1-C2-C3 -163°; N6-C7-S8-N9 48°; C7-S8-N9-H16 -97°; hydrogen bond N1-H···O10 2.01 Å | 8.8
4: H12-N1-C2-C3 -23°; N6-C7-S8-N9 -60°; C7-S8-N9-H16 -125°; hydrogen bond N1-H···O11 2.00 Å | 9.7

Nc1cnn(/C=N\O)n1:

1: H10-N1-C2-C3 -34°; N4-N5-C6-N7 -180°; C6-N7-O8-H14 0°; hydrogen bond O8-H···N9 1.82 Å | 0.0
2: H10-N1-C2-C3 37°; N4-N5-C6-N7 -1°; C6-N7-O8-H14 0°; hydrogen bond O8-H···N4 1.82 Å | 0.6
3: H10-N1-C2-C3 39°; N4-N5-C6-N7 180°; C6-N7-O8-H14 -180° | 10.7
4: H10-N1-C2-C3 -37°; N4-N5-C6-N7 1°; C6-N7-O8-H14 -180° | 11.6

Nc1cnnc(Cl)c1CN[C@@]12CC[C@@H]1OCSC2:

1: H19-N1-C2-C3 -14°; C6-C8-C9-N10 122°; C8-C9-N10-C11 -72°; C9-N10-C11-C12 73°; hydrogen bond N1-H···N10 2.15 Å | 0.0
2: H19-N1-C2-C3 -15°; C6-C8-C9-N10 124°; C8-C9-N10-C11 171°; C9-N10-C11-C12 -69°; hydrogen bond N1-H···N10 2.13 Å | 4.9
3: H19-N1-C2-C3 16°; C6-C8-C9-N10 -131°; C8-C9-N10-C11 83°; C9-N10-C11-C12 53°; hydrogen bond N1-H···N10 2.09 Å | 5.4
4: H19-N1-C2-C3 -17°; C6-C8-C9-N10 64°; C8-C9-N10-C11 70°; C9-N10-C11-C12 -159° | 10.6
5: H19-N1-C2-C3 -17°; C6-C8-C9-N10 149°; C8-C9-N10-C11 -92°; C9-N10-C11-C12 -164°; hydrogen bond N1-H···N10 2.01 Å | 14.8